Calculated effects of one substituent (isolated molecules, 298.15 K, ±2 kJ/mol)

Addition of bromine to the C=C bond with BrBr

| substituent | molecule | product | reaction enthalpy (kJ/mol) |
| --- | --- | --- | --- |
| dimethylamino | CN(C)C1=CCCC1 | CN(C)C1(Br)CCCC1Br | -132 |
| H | C1=CCCC1 | BrC1CCCC1Br | -124 |
| ethyl | CCC1=CCCC1 | CCC1(Br)CCCC1Br | -124 |
| isopropyl | CC(C)C1=CCCC1 | CC(C)C1(Br)CCCC1Br | -123 |
| methoxymethyl | COCC1=CCCC1 | COCC1(Br)CCCC1Br | -121 |
| acetoxy | CC(=O)OC1=CCCC1 | CC(=O)OC1(Br)CCCC1Br | -121 |
| methyl | CC1=CCCC1 | CC1(Br)CCCC1Br | -121 |
| benzyl | C1=C(Cc2ccccc2)CCC1 | BrC1CCCC1(Br)Cc1ccccc1 | -120 |
| amino | NC1=CCCC1 | NC1(Br)CCCC1Br | -120 |
| carboxymethyl | O=C(O)CC1=CCCC1 | O=C(O)CC1(Br)CCCC1Br | -120 |
| 2-hydroxyethyl | OCCC1=CCCC1 | OCCC1(Br)CCCC1Br | -119 |
| propargyl | C#CCC1=CCCC1 | C#CCC1(Br)CCCC1Br | -119 |
| fluoro | FC1=CCCC1 | FC1(Br)CCCC1Br | -117 |
| chloromethyl | ClCC1=CCCC1 | ClCC1(Br)CCCC1Br | -117 |
| trimethylsilyl | C[Si](C)(C)C1=CCCC1 | C[Si](C)(C)C1(Br)CCCC1Br | -115 |
| dimethylphosphino | CP(C)C1=CCCC1 | CP(C)C1(Br)CCCC1Br | -115 |
| cyanomethyl | N#CCC1=CCCC1 | N#CCC1(Br)CCCC1Br | -114 |
| dihydroxyboryl | OB(O)C1=CCCC1 | OB(O)C1(Br)CCCC1Br | -112 |
| silyl | [SiH3]C1=CCCC1 | [SiH3]C1(Br)CCCC1Br | -111 |
| difluoromethyl | FC(F)C1=CCCC1 | FC(F)C1(Br)CCCC1Br | -109 |
| carbamoyl | NC(=O)C1=CCCC1 | NC(=O)C1(Br)CCCC1Br | -109 |
| 4-methylphenyl | Cc1ccc(C2=CCCC2)cc1 | Cc1ccc(C2(Br)CCCC2Br)cc1 | -105 |
| methylsulfonyl | CS(=O)(=O)C1=CCCC1 | CS(=O)(=O)C1(Br)CCCC1Br | -105 |
| methylthio | CSC1=CCCC1 | CSC1(Br)CCCC1Br | -104 |
| mercapto | SC1=CCCC1 | SC1(Br)CCCC1Br | -104 |
| 4-fluorophenyl | Fc1ccc(C2=CCCC2)cc1 | Fc1ccc(C2(Br)CCCC2Br)cc1 | -104 |
| 4-chlorophenyl | Clc1ccc(C2=CCCC2)cc1 | Clc1ccc(C2(Br)CCCC2Br)cc1 | -103 |
| 4-(trifluoromethyl)phenyl | FC(F)(F)c1ccc(C2=CCCC2)cc1 | FC(F)(F)c1ccc(C2(Br)CCCC2Br)cc1 | -102 |
| trifluoromethoxy | FC(F)(F)OC1=CCCC1 | FC(F)(F)OC1(Br)CCCC1Br | -101 |
| 4-cyanophenyl | N#Cc1ccc(C2=CCCC2)cc1 | N#Cc1ccc(C2(Br)CCCC2Br)cc1 | -100 |
| 4-nitrophenyl | O=[N+]([O-])c1ccc(C2=CCCC2)cc1 | O=[N+]([O-])c1ccc(C2(Br)CCCC2Br)cc1 | -100 |
| bromo | BrC1=CCCC1 | BrC1CCCC1(Br)Br | -100 |
| tert-butyl | CC(C)(C)C1=CCCC1 | CC(C)(C)C1(Br)CCCC1Br | -100 |
| chloro | ClC1=CCCC1 | ClC1(Br)CCCC1Br | -100 |
| 2-thienyl | C1=C(c2cccs2)CCC1 | BrC1CCCC1(Br)c1cccs1 | -99 |
| formyl | O=CC1=CCCC1 | O=CC1(Br)CCCC1Br | -98 |
| trifluoromethyl | FC(F)(F)C1=CCCC1 | FC(F)(F)C1(Br)CCCC1Br | -94 |
| nitro | O=[N+]([O-])C1=CCCC1 | O=[N+]([O-])C1(Br)CCCC1Br | -94 |
| ethynyl | C#CC1=CCCC1 | C#CC1(Br)CCCC1Br | -93 |
| carboxy | O=C(O)C1=CCCC1 | O=C(O)C1(Br)CCCC1Br | -92 |

Bond dissociation enthalpy

| substituent | molecule | product | bond dissociation enthalpy (kJ/mol) |
| --- | --- | --- | --- |
| formyl | CC(C)(C)c1cccc(NCC=O)c1 | CC(C)(C)c1cccc(N[CH]C=O)c1 + [H] | 309 |
| acetyl | CC(=O)CNc1cccc(C(C)(C)C)c1 | CC(=O)[CH]Nc1cccc(C(C)(C)C)c1 + [H] | 315 |
| vinyl | C=CCNc1cccc(C(C)(C)C)c1 | C=C[CH]Nc1cccc(C(C)(C)C)c1 + [H] | 323 |
| carboxy | CC(C)(C)c1cccc(NCC(=O)O)c1 | CC(C)(C)c1cccc(N[CH]C(=O)O)c1 + [H] | 326 |
| methoxycarbonyl | COC(=O)CNc1cccc(C(C)(C)C)c1 | COC(=O)[CH]Nc1cccc(C(C)(C)C)c1 + [H] | 329 |
| ethynyl | C#CCNc1cccc(C(C)(C)C)c1 | C#C[CH]Nc1cccc(C(C)(C)C)c1 + [H] | 335 |
| phenyl | CC(C)(C)c1cccc(NCc2ccccc2)c1 | CC(C)(C)c1cccc(N[CH]c2ccccc2)c1 + [H] | 338 |
| cyano | CC(C)(C)c1cccc(NCC#N)c1 | CC(C)(C)c1cccc(N[CH]C#N)c1 + [H] | 341 |
| nitro | CC(C)(C)c1cccc(NC[N+](=O)[O-])c1 | CC(C)(C)c1cccc(N[CH][N+](=O)[O-])c1 + [H] | 346 |
| carbamoyl | CC(C)(C)c1cccc(NCC(N)=O)c1 | CC(C)(C)c1cccc(N[CH]C(N)=O)c1 + [H] | 361 |
| methylsulfonyl | CC(C)(C)c1cccc(NCS(C)(=O)=O)c1 | CC(C)(C)c1cccc(N[CH]S(C)(=O)=O)c1 + [H] | 368 |
| methylthio | CSCNc1cccc(C(C)(C)C)c1 | CS[CH]Nc1cccc(C(C)(C)C)c1 + [H] | 368 |
| mercapto | CC(C)(C)c1cccc(NCS)c1 | CC(C)(C)c1cccc(N[CH]S)c1 + [H] | 372 |
| hydroxymethyl | CC(C)(C)c1cccc(NCCO)c1 | CC(C)(C)c1cccc(N[CH]CO)c1 + [H] | 375 |
| trifluoromethyl | CC(C)(C)c1cccc(NCC(F)(F)F)c1 | CC(C)(C)c1cccc(N[CH]C(F)(F)F)c1 + [H] | 376 |
| aminomethyl | CC(C)(C)c1cccc(NCCN)c1 | CC(C)(C)c1cccc(N[CH]CN)c1 + [H] | 376 |
| cyclopropyl | CC(C)(C)c1cccc(NCC2CC2)c1 | CC(C)(C)c1cccc(N[CH]C2CC2)c1 + [H] | 378 |
| amino | CC(C)(C)c1cccc(NCN)c1 | CC(C)(C)c1cccc(N[CH]N)c1 + [H] | 380 |
| methyl | CCNc1cccc(C(C)(C)C)c1 | C[CH]Nc1cccc(C(C)(C)C)c1 + [H] | 380 |
| dimethylamino | CN(C)CNc1cccc(C(C)(C)C)c1 | CN(C)[CH]Nc1cccc(C(C)(C)C)c1 + [H] | 380 |
| ethyl | CCCNc1cccc(C(C)(C)C)c1 | CC[CH]Nc1cccc(C(C)(C)C)c1 + [H] | 381 |
| isopropyl | CC(C)CNc1cccc(C(C)(C)C)c1 | CC(C)[CH]Nc1cccc(C(C)(C)C)c1 + [H] | 382 |
| tert-butyl | CC(C)(C)CNc1cccc(C(C)(C)C)c1 | CC(C)(C)[CH]Nc1cccc(C(C)(C)C)c1 + [H] | 382 |
| H | CNc1cccc(C(C)(C)C)c1 | [CH2]Nc1cccc(C(C)(C)C)c1 + [H] | 382 |
| acetamido | CC(=O)NCNc1cccc(C(C)(C)C)c1 | CC(=O)N[CH]Nc1cccc(C(C)(C)C)c1 + [H] | 391 |
| methoxy | COCNc1cccc(C(C)(C)C)c1 | CO[CH]Nc1cccc(C(C)(C)C)c1 + [H] | 392 |
| hydroxy | CC(C)(C)c1cccc(NCO)c1 | CC(C)(C)c1cccc(N[CH]O)c1 + [H] | 393 |
| chloro | CC(C)(C)c1cccc(NCCl)c1 | CC(C)(C)c1cccc(N[CH]Cl)c1 + [H] | 398 |
| bromo | CC(C)(C)c1cccc(NCBr)c1 | CC(C)(C)c1cccc(N[CH]Br)c1 + [H] | 404 |
| acetoxy | CC(=O)OCNc1cccc(C(C)(C)C)c1 | CC(=O)O[CH]Nc1cccc(C(C)(C)C)c1 + [H] | 408 |
| fluoro | CC(C)(C)c1cccc(NCF)c1 | CC(C)(C)c1cccc(N[CH]F)c1 + [H] | 413 |

| substituent | molecule | product | bond dissociation enthalpy (kJ/mol) |
| --- | --- | --- | --- |
| methylthio | CSC(C#N)NC(=O)c1ccccc1 | CSC([NH])C#N + O=[C]c1ccccc1 | 398 |
| H | N#CCNC(=O)c1ccccc1 | N#CC[NH] + O=[C]c1ccccc1 | 401 |
| methylsulfonyl | CS(=O)(=O)C(C#N)NC(=O)c1ccccc1 | CS(=O)(=O)C([NH])C#N + O=[C]c1ccccc1 | 401 |
| mercapto | N#CC(S)NC(=O)c1ccccc1 | N#CC([NH])S + O=[C]c1ccccc1 | 402 |
| carbamoyl | N#CC(NC(=O)c1ccccc1)C(N)=O | N#CC([NH])C(N)=O + O=[C]c1ccccc1 | 404 |
| hydroxymethyl | N#CC(CO)NC(=O)c1ccccc1 | N#CC([NH])CO + O=[C]c1ccccc1 | 404 |
| isopropyl | CC(C)C(C#N)NC(=O)c1ccccc1 | CC(C)C([NH])C#N + O=[C]c1ccccc1 | 404 |
| bromo | N#CC(Br)NC(=O)c1ccccc1 | N#CC([NH])Br + O=[C]c1ccccc1 | 405 |
| tert-butyl | CC(C)(C)C(C#N)NC(=O)c1ccccc1 | CC(C)(C)C([NH])C#N + O=[C]c1ccccc1 | 405 |
| ethyl | CCC(C#N)NC(=O)c1ccccc1 | CCC([NH])C#N + O=[C]c1ccccc1 | 405 |
| methoxy | COC(C#N)NC(=O)c1ccccc1 | COC([NH])C#N + O=[C]c1ccccc1 | 405 |
| cyclopropyl | N#CC(NC(=O)c1ccccc1)C1CC1 | N#CC([NH])C1CC1 + O=[C]c1ccccc1 | 406 |
| methyl | CC(C#N)NC(=O)c1ccccc1 | CC([NH])C#N + O=[C]c1ccccc1 | 406 |
| ethynyl | C#CC(C#N)NC(=O)c1ccccc1 | C#CC([NH])C#N + O=[C]c1ccccc1 | 406 |
| dimethylamino | CN(C)C(C#N)NC(=O)c1ccccc1 | CN(C)C([NH])C#N + O=[C]c1ccccc1 | 406 |
| vinyl | C=CC(C#N)NC(=O)c1ccccc1 | C=CC([NH])C#N + O=[C]c1ccccc1 | 406 |
| phenyl | N#CC(NC(=O)c1ccccc1)c1ccccc1 | N#CC([NH])c1ccccc1 + O=[C]c1ccccc1 | 407 |
| acetyl | CC(=O)C(C#N)NC(=O)c1ccccc1 | CC(=O)C([NH])C#N + O=[C]c1ccccc1 | 407 |
| formyl | N#CC(C=O)NC(=O)c1ccccc1 | N#CC([NH])C=O + O=[C]c1ccccc1 | 407 |
| methoxycarbonyl | COC(=O)C(C#N)NC(=O)c1ccccc1 | COC(=O)C([NH])C#N + O=[C]c1ccccc1 | 408 |
| carboxy | N#CC(NC(=O)c1ccccc1)C(=O)O | N#CC([NH])C(=O)O + O=[C]c1ccccc1 | 408 |
| cyano | N#CC(C#N)NC(=O)c1ccccc1 | N#CC([NH])C#N + O=[C]c1ccccc1 | 409 |
| chloro | N#CC(Cl)NC(=O)c1ccccc1 | N#CC([NH])Cl + O=[C]c1ccccc1 | 409 |
| trifluoromethyl | N#CC(NC(=O)c1ccccc1)C(F)(F)F | N#CC([NH])C(F)(F)F + O=[C]c1ccccc1 | 409 |
| fluoro | N#CC(F)NC(=O)c1ccccc1 | N#CC([NH])F + O=[C]c1ccccc1 | 410 |
| amino | N#CC(N)NC(=O)c1ccccc1 | N#CC([NH])N + O=[C]c1ccccc1 | 410 |
| acetamido | CC(=O)NC(C#N)NC(=O)c1ccccc1 | CC(=O)NC([NH])C#N + O=[C]c1ccccc1 | 410 |
| aminomethyl | N#CC(CN)NC(=O)c1ccccc1 | N#CC([NH])CN + O=[C]c1ccccc1 | 411 |
| hydroxy | N#CC(O)NC(=O)c1ccccc1 | N#CC([NH])O + O=[C]c1ccccc1 | 411 |
| acetoxy | CC(=O)OC(C#N)NC(=O)c1ccccc1 | CC(=O)OC([NH])C#N + O=[C]c1ccccc1 | 412 |
| nitro | N#CC(NC(=O)c1ccccc1)[N+](=O)[O-] | N#CC([NH])[N+](=O)[O-] + O=[C]c1ccccc1 | 412 |